## Calculated bonds broken and formed (isolated molecules, 298.15 K, bond dissociation enthalpies in kJ/mol, machine-learned potential, ±2 kJ/mol)

CC(=O)NCNC(=O)OCCN + CCl → CN + CC(=O)NCNC(=O)OCCCl
Broken: N-C in CC(=O)NCNC(=O)OCCN 364.7, C-Cl in CCl 349.7
Formed: N-C in CN 352.4, C-Cl in CC(=O)NCNC(=O)OCCCl 355.1
ΔH = 714.4 - 707.5 = 6.9 kJ/mol

CC(=O)NCNC(=O)OCN(C)C + N → CN(C)COC(=O)NCN + CC(N)=O
Broken: C-N in CC(=O)NCNC(=O)OCN(C)C 393.1, N-H in N 448.6
Formed: C-N in CN(C)COC(=O)NCN 349.2, N-H in CC(N)=O 466.9
ΔH = 841.7 - 816.1 = 25.6 kJ/mol